# Bond lengths and angles (computed, gas phase, atoms numbered as in the SMILES, hydrogens last)

## c1cncc(CCc2cncnn2)c1

| bond | length (Å) |
| --- | --- |
| C1:C2 | 1.389 |
| C2:N3 | 1.336 |
| N3:C4 | 1.333 |
| C4:C5 | 1.395 |
| C5-C6 | 1.502 |
| C6-C7 | 1.539 |
| C7-C8 | 1.497 |
| C8:C9 | 1.401 |
| C9:N10 | 1.321 |
| N10:C11 | 1.339 |
| C11:N12 | 1.327 |
| N12:N13 | 1.334 |
| C5:C14 | 1.392 |
| C14:C1 | 1.388 |
| N13:C8 | 1.330 |

| angle | value (degrees) |
| --- | --- |
| C2-C1-C14 | 118.7 |
| C1-C2-N3 | 123.4 |
| C2-N3-C4 | 117.0 |
| N3-C4-C5 | 124.6 |
| C4-C5-C6 | 120.6 |
| C4-C5-C14 | 117.2 |
| C6-C5-C14 | 122.2 |
| C5-C6-C7 | 111.8 |
| C6-C7-C8 | 111.3 |
| C7-C8-C9 | 122.7 |
| C7-C8-N13 | 116.8 |
| C9-C8-N13 | 120.4 |
| C8-C9-N10 | 121.3 |
| C9-N10-C11 | 114.3 |

## NNc1cccc(S(=O)(=O)N[C@@]2(Cl)CSC[C@@H]2S)c1N

| bond | length (Å) |
| --- | --- |
| N1-N2 | 1.439 |
| N2-C3 | 1.419 |
| C3:C4 | 1.387 |
| C4:C5 | 1.395 |
| C5:C6 | 1.383 |
| C6:C7 | 1.395 |
| C7-S8 | 1.747 |
| S8=O9 | 1.423 |
| S8=O10 | 1.430 |
| S8-N11 | 1.652 |
| N11-C12 | 1.427 |
| C12-Cl13 | 1.838 |
| C12-C14 | 1.522 |
| C14-S15 | 1.824 |
| S15-C16 | 1.820 |
| C16-C17 | 1.517 |
| C17-S18 | 1.819 |
| C7:C19 | 1.400 |
| C19-N20 | 1.385 |
| C19:C3 | 1.407 |
| C17-C12 | 1.536 |

| angle | value (degrees) |
| --- | --- |
| N1-N2-C3 | 113.7 |
| N2-C3-C4 | 123.1 |
| N2-C3-C19 | 116.7 |
| C4-C3-C19 | 120.2 |
| C3-C4-C5 | 121.2 |
| C4-C5-C6 | 119.3 |
| C5-C6-C7 | 119.7 |
| C6-C7-S8 | 119.0 |
| C6-C7-C19 | 121.7 |
| S8-C7-C19 | 119.1 |
| C7-S8-O9 | 108.7 |
| C7-S8-O10 | 108.9 |
| C7-S8-N11 | 105.7 |
| O9-S8-O10 | 121.4 |

## NNc1cccc(S(=O)(=O)N[C@@]2(Cl)CSC[C@H]2S)c1N

| bond | length (Å) |
| --- | --- |
| N1-N2 | 1.411 |
| N2-C3 | 1.405 |
| C3:C4 | 1.381 |
| C4:C5 | 1.399 |
| C5:C6 | 1.375 |
| C6:C7 | 1.404 |
| C7-S8 | 1.756 |
| S8=O9 | 1.431 |
| S8=O10 | 1.425 |
| S8-N11 | 1.646 |
| N11-C12 | 1.422 |
| C12-Cl13 | 1.821 |
| C12-C14 | 1.522 |
| C14-S15 | 1.822 |
| S15-C16 | 1.824 |
| C16-C17 | 1.523 |
| C17-S18 | 1.809 |
| C7:C19 | 1.396 |
| C19-N20 | 1.390 |
| C19:C3 | 1.420 |
| C17-C12 | 1.539 |

| angle | value (degrees) |
| --- | --- |
| N1-N2-C3 | 118.9 |
| N2-C3-C4 | 123.5 |
| N2-C3-C19 | 116.0 |
| C4-C3-C19 | 120.5 |
| C3-C4-C5 | 120.7 |
| C4-C5-C6 | 119.8 |
| C5-C6-C7 | 119.9 |
| C6-C7-S8 | 115.1 |
| C6-C7-C19 | 121.3 |
| S8-C7-C19 | 123.5 |
| C7-S8-O9 | 108.9 |
| C7-S8-O10 | 108.9 |
| C7-S8-N11 | 103.5 |
| O9-S8-O10 | 120.9 |

## CCc1nc(C)c[nH]1

| bond | length (Å) |
| --- | --- |
| C1-C2 | 1.524 |
| C2-C3 | 1.492 |
| C3:N4 | 1.314 |
| N4:C5 | 1.381 |
| C5-C6 | 1.488 |
| C5:C7 | 1.366 |
| C7:N8 | 1.380 |
| N8:C3 | 1.359 |

| angle | value (degrees) |
| --- | --- |
| C1-C2-C3 | 112.0 |
| C2-C3-N4 | 125.8 |
| C2-C3-N8 | 123.2 |
| N4-C3-N8 | 111.0 |
| C3-N4-C5 | 106.1 |
| N4-C5-C6 | 121.3 |
| N4-C5-C7 | 109.9 |
| C6-C5-C7 | 128.8 |
| C5-C7-N8 | 105.5 |
| C7-N8-C3 | 107.5 |

## C/C(C[S@@](C)=O)=N/O

| bond | length (Å) |
| --- | --- |
| C1-C2 | 1.493 |
| C2-C3 | 1.495 |
| C3-S4 | 1.827 |
| S4-C5 | 1.792 |
| S4=O6 | 1.482 |
| C2=N7 | 1.281 |
| N7-O8 | 1.411 |

| angle | value (degrees) |
| --- | --- |
| C1-C2-C3 | 118.8 |
| C1-C2-N7 | 117.1 |
| C3-C2-N7 | 124.1 |
| C2-C3-S4 | 113.7 |
| C3-S4-C5 | 97.8 |
| C3-S4-O6 | 107.7 |
| C5-S4-O6 | 106.6 |
| C2-N7-O8 | 112.1 |

## CCCC(OC)(OC)c1ccc([N+](=O)[O-])cc1

| bond | length (Å) |
| --- | --- |
| C1-C2 | 1.522 |
| C2-C3 | 1.521 |
| C3-C4 | 1.527 |
| C4-O5 | 1.407 |
| O5-C6 | 1.418 |
| C4-O7 | 1.410 |
| O7-C8 | 1.420 |
| C4-C9 | 1.521 |
| C9:C10 | 1.396 |
| C10:C11 | 1.387 |
| C11:C12 | 1.387 |
| C12-N13 | 1.468 |
| N13=O14 | 1.223 |
| N13-O15 | 1.222 |
| C12:C16 | 1.384 |
| C16:C17 | 1.390 |
| C17:C9 | 1.392 |

| angle | value (degrees) |
| --- | --- |
| C1-C2-C3 | 111.6 |
| C2-C3-C4 | 113.9 |
| C3-C4-O5 | 112.8 |
| C3-C4-O7 | 104.9 |
| C3-C4-C9 | 110.8 |
| O5-C4-O7 | 111.2 |
| O5-C4-C9 | 106.3 |
| O7-C4-C9 | 111.0 |
| C4-O5-C6 | 114.9 |
| C4-O7-C8 | 114.6 |
| C4-C9-C10 | 118.4 |
| C4-C9-C17 | 122.0 |
| C10-C9-C17 | 119.6 |
| C9-C10-C11 | 120.7 |